## Vibrations of O=C(/C=C/CC1CC1)CS, C8H12OS, calculated (gas phase, harmonic)

Harmonic vibrations (cm^-1): 26, 44, 65, 86, 111, 167, 201, 255, 271, 291, 392, 426, 470, 568, 687, 742, 778, 797, 819, 835, 840, 900, 923, 940, 997, 1008, 1017, 1051, 1076, 1096, 1129, 1140, 1167, 1203, 1223, 1228, 1251, 1271, 1296, 1327, 1371, 1419, 1464, 1472, 1482, 1519, 1687, 1749, 2704, 3017, 3073, 3075, 3143, 3148, 3153, 3154, 3162, 3167, 3230, 3243
Zero-point energy: 4.931 eV
Entropy at 298.15 K (vibrations below 60 cm^-1 counted as 60): 450.5 J/(mol K)
Rotational constants (GHz): 3.213, 0.370, 0.346